Heats of reaction, calculated (isolated molecules, 298.15 K, ±0.02 to 0.05 eV)

reaction: reaction enthalpy (eV); Gibbs energy of reaction (eV)
CN=C(CCC(C)=O)OC + C → CCCC(C)=O + CN=COC: 0.289; 0.188
CN=C(CCC(C)=O)OC + CN → CN=C(C)CCC(=NC)OC + O: 0.017; 0.038
O=C1CC(C(F)(F)F)CCN1F + C → CC1CCN(F)C(=O)C1 + FC(F)F: 0.308; 0.234
O=C1CC(C(F)(F)F)CCN1F + ClCl → O=C1CC(Cl)(C(F)(F)F)CCN1F + Cl: -1.153; -1.104
CC(C)C1CCC=CC1C(=O)O + O → CC(C)C1CCC(O)CC1C(=O)O: -0.470; 0.026
CC(C)C1CCC=CC1C(=O)O + ClCl → CC(C)(Cl)C1CCC=CC1C(=O)O + Cl: -1.423; -1.368
C=C(C)COC(=O)OCc1ccc(C#N)cc1 + O[N+](=O)[O-] → C=C(C)COC(=O)OCc1ccc(C#N)c([N+](=O)[O-])c1 + O: -1.004; -0.936
C=C(C)COC(=O)OCc1ccc(C#N)cc1 + Cl → CC(CCl)COC(=O)OCc1ccc(C#N)cc1: -0.613; -0.129
CC(C)(C)C1CCC(=O)C(C2CC2)C1 + CN → CN=C1CCC(C(C)(C)C)CC1C1CC1 + O: 0.007; 0.064
CC(C)(C)C1CCC(=O)C(C2CC2)C1 + [H][H] → CC(C)(C)C1CCC(O)C(C2CC2)C1: -0.710; -0.307
O=CC1CCC(c2ccc(F)cc2)C1 + NO → ON=CC1CCC(c2ccc(F)cc2)C1 + O: -0.517; -0.448
O=CC1CCC(c2ccc(F)cc2)C1 + O[N+](=O)[O-] → O=CC1CCC(c2ccc(F)c([N+](=O)[O-])c2)C1 + O: -1.019; -0.950
CC(C)(C)CNC(=O)c1cccc(C(N)=O)c1 + C → CC(C)C + CCNC(=O)c1cccc(C(N)=O)c1: 0.255; 0.142
CC(C)(C)CNC(=O)c1cccc(C(N)=O)c1 + O[N+](=O)[O-] → CC(C)(C)CNC(=O)c1cc(C(N)=O)ccc1[N+](=O)[O-] + O: -1.071; -1.005
CNC(=O)C(C)N + ClCl → CNC(=O)C(C)(N)Cl + Cl: -1.369; -1.327
CNC(=O)C(C)N + O → CC(N)C(=O)O + CN: 0.369; 0.332
CC(=O)OC(O)C(=O)OCC(F)(F)F + ClCl → O=C(CCl)OC(O)C(=O)OCC(F)(F)F + Cl: -0.992; -0.943
CC(=O)OC(O)C(=O)OCC(F)(F)F + C → CC(=O)OC(C)O + O=COCC(F)(F)F: 0.037; -0.070
CC(=O)OCC(=O)c1cccc(S)c1 + CN → CN=C(COC(C)=O)c1cccc(S)c1 + O: -0.004; 0.037
CC(=O)OCC(=O)c1cccc(S)c1 + O → CC(=O)O + O=C(CO)c1cccc(S)c1: 0.017; -0.059
COCC(=O)N(C)CC(=O)O + C → CC(=O)O + COCC(=O)N(C)C: 0.146; -0.027
COCC(=O)N(C)CC(=O)O + CO → COCC(=O)N(C)CC(=O)OC + O: -0.227; -0.170
CC(=O)C1CCC(C(=O)O)C1 + CN → CN=C(C)C1CCC(C(=O)O)C1 + O: -0.144; -0.044
CC(=O)C1CCC(C(=O)O)C1 + C → CC1CCC(C(=O)O)C1 + CC=O: 0.415; 0.317